**Tautomeric equilibria, calculated (isolated molecules, 298.15 K, machine-learned potential, ±0.6 kcal/mol)**

tautomer A: tautomer B, ΔH (A to B) (kcal/mol), ΔG (A to B) (kcal/mol)
CC(O)=NC(=N)C(O)OCN(C)C: CC(=O)NC(N)C(=O)OCN(C)C, -19.7, -20.7
C=C(O)N=C(N)C(O)OCN(C)C: CC(=O)NC(N)C(=O)OCN(C)C, -31.9, -32.7
C=C(O)NC(N)C(=O)OCN(C)C: CC(=O)NC(N)C(=O)OCN(C)C, -22.9, -23.8
CC(=O)NC(N)=C(O)OCN(C)C: CC(=O)NC(N)C(=O)OCN(C)C, -19.8, -20.5
C#Cc1ccc2[nH]c(C(=O)OC)nc2c1: C#Cc1ccc2nc(C(=O)OC)[nH]c2c1, -0.1, 0.0
C#Cc1ccc2c(c1)=NC(C(=O)OC)N=2: C#Cc1ccc2nc(C(=O)OC)[nH]c2c1, -35.0, -34.6
C#Cc1ccc2c(c1)=NC(=C(O)OC)N=2: C#Cc1ccc2nc(C(=O)OC)[nH]c2c1, -27.8, -28.2
CC(O)=NCNCN: CC(=O)NCNCN, -11.3, -12.3
C=C(O)NCNCN: CC(=O)NCNCN, -23.8, -25.8
OC(=S)C=CC(O)c1ccncc1: O=C(S)C=CC(O)c1ccncc1, -2.9, -3.3
CNC=CC(=O)O: CN=CCC(=O)O, 6.2, 5.8
CN=CC=C(O)O: CN=CCC(=O)O, -6.8, -8.2